## Geometry (calculated, gas phase, Å, at the energy minimum)

31
C14H15NO
C 1.3697 0.7293 1.6966
C 3.2789 -1.4041 0.7664
H -5.2171 1.0531 -2.3509
H -3.1407 2.2238 -2.8902
C 1.8947 -1.4490 0.5817
H 4.0473 -4.6645 0.2442
H 0.8120 2.5954 2.5790
H 2.1865 0.5587 2.3833
H 5.1204 -2.4977 0.7810
H -1.9931 3.3154 -1.0054
C 1.3017 -2.6762 0.2746
C 1.0761 -0.2237 0.7128
H 3.7553 -0.4580 0.9843
H -3.9714 0.3177 -1.6103
C 0.0008 -0.0024 -0.1402
C -3.6512 2.2960 -1.9236
H -1.0823 2.9870 1.0672
N -4.5227 1.1658 -1.6256
C 2.0716 -3.8265 0.1531
C -0.7797 1.1475 -0.0216
C -0.4884 2.0936 0.9565
H 0.2285 -2.7317 0.1535
C 3.4486 -3.7697 0.3375
H -0.2373 -0.7048 -0.9269
H -3.0884 2.4853 0.1345
C 0.5910 1.8683 1.8100
C -2.6078 2.4261 -0.8446
O -1.7982 1.2600 -0.9160
H 1.5945 -4.7692 -0.0756
H -4.2490 3.2079 -1.9292
C 4.0497 -2.5537 0.6439

Structure: NCCOc1cccc(-c2ccccc2)c1

21
C8H10BrNO
C 0.2908 1.1974 -1.1814
H -0.7318 -2.1842 3.3348
Br 2.4164 -3.6615 -0.2294
H 0.0417 0.4680 -1.9554
H 1.3759 1.2500 -1.0610
H -2.1781 2.1230 -0.9807
C -0.5671 -0.7226 1.7880
H -2.0889 3.3175 -2.0795
C 1.2039 -2.4718 0.6011
H -1.2585 -0.0248 2.2366
H 0.8656 -3.7679 2.2750
C 0.6272 -2.8257 1.8069
H 1.3998 -1.0379 -0.9757
N -1.6994 2.4221 -1.8202
C -0.2733 2.5457 -1.5456
C 0.9260 -1.2653 -0.0351
H 0.2288 2.8869 -2.4511
O -0.3118 0.8175 0.0510
H -0.0315 3.2508 -0.7427
C 0.0312 -0.3873 0.5712
C -0.2669 -1.9297 2.3931

Structure: NCCOc1cccc(Br)c1